**Computed enthalpies of isomers (gas phase, 298.15 K, ±3 kJ/mol)**

C16H21NO2

isomer,ΔH relative to the lowest isomer listed (kJ/mol)
C#C[C@@H](N)C(C)(C)c1cc(C(C)=O)ccc1CCO,129.3
CC(C)(C)c1cccc(CCO)c1Oc1ccc[nH]1,0.0

C10H16O3

isomer,ΔH relative to the lowest isomer listed (kJ/mol)
COC[C@@H]1CC[C@@H](CC(C)=O)C1=O,113.9
O=C(O)[C@@H]1CCC[C@@H]2OCCC[C@H]21,0.0
C=C[C@@H](CCO)OC(=O)CC1CC1,210.0
O=C(C[C@@H]1CO1)C[C@@H](O)C1CCC1,277.2
CC(=O)C/C=C\C(=O)OCC(C)C,90.9

C13H15N3O

isomer,ΔH relative to the lowest isomer listed (kJ/mol)
c1cc2c(cn1)C[C@@H](OCc1c[nH]cn1)CC2,0.0
Cc1cc(/C=C/c2cn[nH]n2)cc(CCO)c1,88.2

C9H15N

isomer,ΔH relative to the lowest isomer listed (kJ/mol)
C[C@H]1CC[C@H](CC#N)CC1,0.0
CC[C@H]1CC[C@@H](C#N)CC1,6.2
C#C[C@H]1CC[C@H](CN)CC1,173.8
CC(C)(C)[C@@H]1C[C@H]1CC#N,103.9
C=CC[C@@H]1C[C@H]1/C=C/CN,230.2